# Conformers (computed, isolated molecules, atoms numbered as in the SMILES, hydrogens last, from a machine-learned potential, ±0.4 kJ/mol)

## C=C(C)C(=O)CC(=O)COC

| conformer | shape | ΔE (kJ/mol) |
| --- | --- | --- |
| 1 | C1-C2-C4-O5 -178°; C2-C4-C6-C7 174°; C4-C6-C7-O8 116°; C6-C7-C9-O10 -19°; C7-C9-O10-C11 168° | 0.0 |
| 2 | C1-C2-C4-O5 175°; C2-C4-C6-C7 -170°; C4-C6-C7-O8 -118°; C6-C7-C9-O10 26°; C7-C9-O10-C11 80° | 5.7 |
| 3 | C1-C2-C4-O5 175°; C2-C4-C6-C7 -77°; C4-C6-C7-O8 -4°; C6-C7-C9-O10 -18°; C7-C9-O10-C11 178° | 7.4 |
| 4 | C1-C2-C4-O5 -6°; C2-C4-C6-C7 167°; C4-C6-C7-O8 119°; C6-C7-C9-O10 -19°; C7-C9-O10-C11 169° | 8.0 |
| 5 | C1-C2-C4-O5 -173°; C2-C4-C6-C7 71°; C4-C6-C7-O8 -130°; C6-C7-C9-O10 -74°; C7-C9-O10-C11 -75° | 8.7 |

## C=C(C)C(=O)CC(=O)N(C)C

| conformer | shape | ΔE (kJ/mol) |
| --- | --- | --- |
| 1 | C1-C2-C4-O5 -178°; C2-C4-C6-C7 -71°; C4-C6-C7-O8 108°; C6-C7-N9-C10 -179° | 0.0 |
| 2 | C1-C2-C4-O5 -179°; C2-C4-C6-C7 171°; C4-C6-C7-O8 -103°; C6-C7-N9-C10 -16° | 6.8 |
| 3 | C1-C2-C4-O5 -19°; C2-C4-C6-C7 -72°; C4-C6-C7-O8 101°; C6-C7-N9-C10 -178° | 10.0 |

## C=CC(=O)CC(=O)C(C)=O

| conformer | shape | ΔE (kJ/mol) |
| --- | --- | --- |
| 1 | C1-C2-C3-O4 180°; C2-C3-C5-C6 177°; C3-C5-C6-O7 115°; C5-C6-C8-C9 154° | 0.0 |
| 2 | C1-C2-C3-O4 0°; C2-C3-C5-C6 176°; C3-C5-C6-O7 116°; C5-C6-C8-C9 156° | 2.4 |

18
C=CC(=O)CC(=O)C(C)=O conformer 1, 0.0 kJ/mol
C -2.132 0.184 -2.559
C -1.591 -0.819 -1.864
C -0.485 -0.649 -0.901
O -0.038 -1.607 -0.297
C 0.101 0.733 -0.675
C 1.162 0.634 0.392
O 2.334 0.848 0.196
C 0.658 0.277 1.795
C 1.633 -0.394 2.706
O -0.474 0.585 2.093
H -2.941 0.009 -3.253
H -1.784 1.202 -2.455
H -1.941 -1.837 -1.969
H -0.689 1.408 -0.345
H 0.546 1.116 -1.592
H 2.540 0.205 2.779
H 1.183 -0.542 3.681
H 1.917 -1.351 2.268

18
C=CC(=O)CC(=O)C(C)=O conformer 2, 2.4 kJ/mol
C -2.529 2.337 -0.553
C -2.276 1.150 -0.001
C -0.881 0.688 0.205
O 0.085 1.357 -0.106
C -0.706 -0.673 0.846
C 0.758 -1.025 0.885
O 1.389 -1.172 1.905
C 1.425 -1.231 -0.479
C 2.905 -1.033 -0.539
O 0.732 -1.566 -1.413
H -1.711 2.975 -0.856
H -3.540 2.682 -0.710
H -3.074 0.489 0.311
H -1.257 -1.410 0.260
H -1.104 -0.658 1.860
H 3.271 -1.298 -1.525
H 3.390 -1.627 0.233
H 3.125 0.013 -0.324

## C=CC(=O)CC(=O)C(F)(F)F

| conformer | shape | ΔE (kJ/mol) |
| --- | --- | --- |
| 1 | C1-C2-C3-O4 -179°; C2-C3-C5-C6 -176°; C3-C5-C6-O7 -100°; C5-C6-C8-F9 -28° | 0.0 |
| 2 | C1-C2-C3-O4 -176°; C2-C3-C5-C6 68°; C3-C5-C6-O7 -110°; C5-C6-C8-F9 -65° | 0.7 |
| 3 | C1-C2-C3-O4 176°; C2-C3-C5-C6 -66°; C3-C5-C6-O7 115°; C5-C6-C8-F9 67° | 0.8 |
| 4 | C1-C2-C3-O4 -2°; C2-C3-C5-C6 -178°; C3-C5-C6-O7 -94°; C5-C6-C8-F9 -160° | 1.8 |
| 5 | C1-C2-C3-O4 -1°; C2-C3-C5-C6 -178°; C3-C5-C6-O7 -103°; C5-C6-C8-F9 101° | 2.2 |

16
C=CC(=O)CC(=O)C(F)(F)F conformer 1, 0.0 kJ/mol
C 0.854 2.407 -1.137
C 1.400 1.191 -1.197
C 0.733 -0.043 -0.736
O 1.290 -1.118 -0.810
C -0.682 0.051 -0.177
C -1.115 -1.308 0.307
O -1.820 -2.056 -0.310
C -0.648 -1.712 1.722
F 0.496 -1.112 2.056
F -1.579 -1.312 2.600
F -0.495 -3.016 1.839
H -0.136 2.572 -0.735
H 1.390 3.275 -1.491
H 2.391 1.034 -1.602
H -0.714 0.780 0.633
H -1.365 0.367 -0.964

16
C=CC(=O)CC(=O)C(F)(F)F conformer 2, 0.7 kJ/mol
C -0.306 2.081 1.025
C -1.270 1.159 0.941
C -1.340 0.119 -0.104
O -2.281 -0.641 -0.165
C -0.208 0.021 -1.133
C 1.106 -0.428 -0.543
O 2.073 0.273 -0.408
C 1.171 -1.903 -0.086
F 0.322 -2.089 0.929
F 0.808 -2.713 -1.082
F 2.382 -2.239 0.310
H 0.516 2.126 0.325
H -0.318 2.817 1.816
H -2.084 1.125 1.653
H -0.035 0.989 -1.598
H -0.537 -0.699 -1.879

16
C=CC(=O)CC(=O)C(F)(F)F conformer 3, 0.8 kJ/mol
C -2.059 -0.974 0.326
C -1.224 -0.683 1.327
C -0.208 0.388 1.279
O 0.468 0.650 2.249
C -0.031 1.185 -0.017
C 0.505 0.370 -1.168
O -0.101 0.128 -2.177
C 1.939 -0.180 -0.996
F 1.944 -1.095 -0.022
F 2.383 -0.740 -2.103
F 2.776 0.799 -0.647
H -2.045 -0.441 -0.614
H -2.782 -1.770 0.426
H -1.249 -1.226 2.262
H 0.668 1.987 0.212
H -0.984 1.602 -0.337

16
C=CC(=O)CC(=O)C(F)(F)F conformer 4, 1.8 kJ/mol
C -3.085 0.643 0.067
C -1.943 0.483 -0.603
C -0.642 0.475 0.112
O -0.543 0.651 1.305
C 0.589 0.236 -0.753
C 1.828 0.205 0.101
O 2.530 1.154 0.310
C 2.204 -1.169 0.691
F 3.007 -1.063 1.730
F 1.120 -1.857 1.052
F 2.829 -1.878 -0.261
H -3.066 0.770 1.140
H -4.039 0.647 -0.438
H -1.930 0.349 -1.677
H 0.460 -0.697 -1.304
H 0.680 1.050 -1.471

## C=CC(=O)CC(=O)C(N)=O

| conformer | shape | ΔE (kJ/mol) |
| --- | --- | --- |
| 1 | C1-C2-C3-O4 -179°; C2-C3-C5-C6 169°; C3-C5-C6-O7 111°; C5-C6-C8-N9 171°; C6-C8-N9-H16 0° | 0.0 |
| 2 | C1-C2-C3-O4 -1°; C2-C3-C5-C6 -167°; C3-C5-C6-O7 -110°; C5-C6-C8-N9 -173°; C6-C8-N9-H16 1° | 2.3 |
| 3 | C1-C2-C3-O4 -1°; C2-C3-C5-C6 -159°; C3-C5-C6-O7 -115°; C5-C6-C8-N9 -173°; C6-C8-N9-H16 1° | 2.4 |

17
C=CC(=O)CC(=O)C(N)=O conformer 1, 0.0 kJ/mol
C 0.770 1.447 -2.623
C 1.349 0.443 -1.960
C 1.016 0.064 -0.572
O 1.598 -0.851 -0.024
C -0.042 0.854 0.180
C -0.393 0.114 1.440
O -0.114 0.491 2.553
C -1.168 -1.192 1.226
N -1.302 -1.915 2.349
O -1.611 -1.477 0.130
H 1.059 1.685 -3.635
H -0.003 2.055 -2.176
H 2.123 -0.162 -2.413
H 0.348 1.837 0.441
H -0.931 0.964 -0.440
H -0.906 -1.568 3.203
H -1.792 -2.790 2.321

17
C=CC(=O)CC(=O)C(N)=O conformer 2, 2.3 kJ/mol
C 1.981 1.693 2.088
C 1.421 1.644 0.879
C 0.894 0.366 0.338
O 0.961 -0.682 0.945
C 0.281 0.422 -1.049
C -0.480 -0.846 -1.315
O -0.138 -1.694 -2.104
C -1.767 -1.009 -0.497
N -2.333 -2.218 -0.641
O -2.192 -0.092 0.180
H 2.362 2.617 2.497
H 2.055 0.794 2.684
H 1.325 2.529 0.264
H 1.075 0.527 -1.788
H -0.386 1.282 -1.110
H -1.890 -2.896 -1.233
H -3.172 -2.436 -0.138

17
C=CC(=O)CC(=O)C(N)=O conformer 3, 2.4 kJ/mol
C 1.194 -2.852 -1.130
C 0.299 -2.254 -0.343
C 0.536 -0.880 0.165
O 1.541 -0.250 -0.088
C -0.535 -0.284 1.062
C -0.416 1.214 1.050
O -0.116 1.889 2.004
C -0.722 1.863 -0.307
N -0.473 3.182 -0.330
O -1.165 1.199 -1.224
H 1.032 -3.849 -1.512
H 2.102 -2.332 -1.402
H -0.623 -2.745 -0.060
H -0.389 -0.644 2.080
H -1.521 -0.583 0.709
H -0.110 3.623 0.495
H -0.632 3.703 -1.170

## C=CC(=O)CC(=O)CCl

| conformer | shape | ΔE (kJ/mol) |
| --- | --- | --- |
| 1 | C1-C2-C3-O4 -179°; C2-C3-C5-C6 174°; C3-C5-C6-O7 119°; C5-C6-C8-Cl9 -31° | 0.0 |
| 2 | C1-C2-C3-O4 1°; C2-C3-C5-C6 174°; C3-C5-C6-O7 119°; C5-C6-C8-Cl9 -34° | 2.0 |
| 3 | C1-C2-C3-O4 -168°; C2-C3-C5-C6 -91°; C3-C5-C6-O7 96°; C5-C6-C8-Cl9 -69° | 2.7 |

16
C=CC(=O)CC(=O)CCl conformer 1, 0.0 kJ/mol
C 0.853 2.245 -1.392
C -0.287 1.970 -0.755
C -0.661 0.628 -0.260
O -1.732 0.455 0.290
C 0.299 -0.527 -0.480
C -0.171 -1.782 0.216
O -0.426 -2.792 -0.396
C -0.359 -1.775 1.721
Cl 0.761 -0.681 2.570
H 1.596 1.485 -1.587
H 1.071 3.245 -1.737
H -1.029 2.735 -0.566
H 0.374 -0.741 -1.545
H 1.288 -0.250 -0.111
H -1.368 -1.434 1.935
H -0.208 -2.781 2.097

16
C=CC(=O)CC(=O)CCl conformer 2, 2.0 kJ/mol
C -1.089 1.357 2.523
C -1.185 0.400 1.600
C -0.042 0.096 0.700
O 1.017 0.684 0.771
C -0.267 -1.018 -0.303
C 0.887 -1.171 -1.263
O 1.529 -2.192 -1.332
C 1.282 0.004 -2.137
Cl -0.102 1.010 -2.631
H -1.911 1.591 3.183
H -0.170 1.919 2.621
H -2.091 -0.178 1.476
H -0.394 -1.958 0.235
H -1.190 -0.814 -0.849
H 1.772 -0.369 -3.029
H 1.954 0.639 -1.566

16
C=CC(=O)CC(=O)CCl conformer 3, 2.7 kJ/mol
C -0.684 -1.912 -1.531
C -0.101 -2.072 -0.340
C -0.005 -1.014 0.686
O 0.722 -1.151 1.650
C -0.784 0.283 0.501
C 0.104 1.264 -0.239
O 0.042 1.415 -1.436
C 1.123 2.012 0.596
Cl 0.265 3.161 1.656
H -1.150 -0.981 -1.822
H -0.678 -2.710 -2.259
H 0.399 -2.994 -0.074
H -1.695 0.137 -0.070
H -1.012 0.662 1.494
H 1.671 1.327 1.238
H 1.785 2.576 -0.050